A molecule relaxed and distorted, calculated positions (Å). Atoms in the order of the SMILES, hydrogens last

**C=C[C@H](S/C=C\C(=O)OC)C(C)(C)C**

164.7 kcal/mol higher:
Positions:
C1 -2.965 -1.317 0.358
C2 -1.711 -1.407 0.458
C3 -0.772 -0.290 0.929
S4 0.420 -0.002 -0.419
C5 -0.548 0.409 -1.617
C6 -0.121 0.953 -2.921
C7 1.496 1.008 -3.041
O8 2.282 0.735 -2.271
O9 1.712 1.286 -4.369
C10 3.098 1.556 -4.863
C11 -0.182 -0.388 2.235
C12 0.508 0.999 2.735
C13 -1.396 -0.634 3.290
C14 0.803 -1.387 2.418
H15 -3.501 -2.051 -0.298
H16 -3.484 -0.309 0.195
H17 -1.127 -2.341 0.267
H18 -1.417 0.738 0.948
H19 -1.608 0.352 -1.480
H20 -0.620 1.072 -3.587
H21 3.616 2.141 -4.170
H22 3.444 0.473 -4.726
H23 2.910 1.849 -5.885
H24 1.346 1.228 2.083
H25 -0.125 1.665 2.533
H26 0.714 0.850 3.579
H27 -2.233 0.101 3.213
H28 -0.920 -0.554 4.280
H29 -1.943 -1.539 3.182
H30 0.382 -2.403 2.221
H31 0.992 -1.669 3.473
H32 1.575 -1.376 1.755

Relaxed:
Positions:
C1 -2.960 -1.320 0.123
C2 -1.668 -1.387 0.447
C3 -0.865 -0.210 0.891
S4 0.485 0.102 -0.319
C5 -0.488 0.503 -1.691
C6 -0.040 0.876 -2.903
C7 1.388 0.981 -3.198
O8 2.278 0.741 -2.412
O9 1.608 1.381 -4.464
C10 2.990 1.496 -4.810
C11 -0.258 -0.351 2.309
C12 0.441 0.951 2.701
C13 -1.405 -0.598 3.290
C14 0.734 -1.510 2.395
H15 -3.504 -2.191 -0.212
H16 -3.507 -0.388 0.194
H17 -1.139 -2.329 0.358
H18 -1.502 0.678 0.896
H19 -1.556 0.425 -1.531
H20 -0.740 1.103 -3.691
H21 3.484 2.219 -4.164
H22 3.487 0.535 -4.710
H23 3.005 1.831 -5.841
H24 1.300 1.160 2.065
H25 -0.247 1.796 2.630
H26 0.790 0.886 3.732
H27 -2.141 0.206 3.240
H28 -1.018 -0.640 4.309
H29 -1.918 -1.536 3.079
H30 0.262 -2.462 2.154
H31 1.123 -1.580 3.412
H32 1.580 -1.367 1.723